Conformers, calculated (isolated molecules, atoms numbered as in the SMILES, hydrogens last, ±0.1 kcal/mol)

C=CC[C@H](Cl)CCCN:

conformer	shape	relative energy (kcal/mol)
1	C1-C2-C3-C4 119°; C2-C3-C4-Cl5 66°; C3-C4-C6-C7 -173°; C4-C6-C7-C8 175°; C6-C7-C8-N9 -65°	0.00
2	C1-C2-C3-C4 -115°; C2-C3-C4-Cl5 67°; C3-C4-C6-C7 -176°; C4-C6-C7-C8 52°; C6-C7-C8-N9 52°	0.44
3	C1-C2-C3-C4 -119°; C2-C3-C4-Cl5 -171°; C3-C4-C6-C7 -175°; C4-C6-C7-C8 179°; C6-C7-C8-N9 -64°	0.48
4	C1-C2-C3-C4 -121°; C2-C3-C4-Cl5 -176°; C3-C4-C6-C7 57°; C4-C6-C7-C8 177°; C6-C7-C8-N9 64°	0.73
5	C1-C2-C3-C4 119°; C2-C3-C4-Cl5 65°; C3-C4-C6-C7 -177°; C4-C6-C7-C8 56°; C6-C7-C8-N9 59°	0.78

C=CC[C@H](Cl)CCCO:

conformer	shape	relative energy (kcal/mol)
1	C1-C2-C3-C4 -121°; C2-C3-C4-Cl5 -173°; C3-C4-C6-C7 178°; C4-C6-C7-C8 52°; C6-C7-C8-O9 53°	0.00
2	C1-C2-C3-C4 120°; C2-C3-C4-Cl5 65°; C3-C4-C6-C7 180°; C4-C6-C7-C8 63°; C6-C7-C8-O9 -66°	0.35
3	C1-C2-C3-C4 -119°; C2-C3-C4-Cl5 -171°; C3-C4-C6-C7 -174°; C4-C6-C7-C8 -179°; C6-C7-C8-O9 62°	0.46
4	C1-C2-C3-C4 121°; C2-C3-C4-Cl5 67°; C3-C4-C6-C7 -59°; C4-C6-C7-C8 -64°; C6-C7-C8-O9 73°	0.54
5	C1-C2-C3-C4 -117°; C2-C3-C4-Cl5 -67°; C3-C4-C6-C7 58°; C4-C6-C7-C8 179°; C6-C7-C8-O9 62°	0.57